# Conformers of C=C[C@@H]1[C@H]2CCCCC[C@@H]2CC[C@@H]1O[C@@H]1CC[C@H](C)C[C@@H]1S (calculated, gas phase, atoms numbered as in the SMILES, hydrogens last, ±0.1 kcal/mol)

conformer	shape	relative energy (kcal/mol)
1	C1-C2-C3-C4 21°; C12-C13-O14-C15 125°; C13-O14-C15-C16 -67°; C20-C21-S22-H56 -72°; C2 on C3 equatorial; C5 on C4 equatorial; C9 on C10 equatorial; O14 on C13 axial; O14 on C15 axial; C19 on C18 equatorial; S22 on C21 equatorial	0.00
2	C1-C2-C3-C4 111°; C12-C13-O14-C15 101°; C13-O14-C15-C16 -66°; C20-C21-S22-H56 77°; C2 on C3 equatorial; C5 on C4 equatorial; C9 on C10 equatorial; O14 on C13 axial; O14 on C15 axial; C19 on C18 equatorial; S22 on C21 equatorial	2.14
3	C1-C2-C3-C4 35°; C12-C13-O14-C15 119°; C13-O14-C15-C16 -72°; C20-C21-S22-H56 178°; C2 on C3 equatorial; C5 on C4 equatorial; C9 on C10 equatorial; O14 on C13 axial; O14 on C15 equatorial; C19 on C18 axial; S22 on C21 axial	3.15
4	C1-C2-C3-C4 29°; C12-C13-O14-C15 125°; C13-O14-C15-C16 -79°; C20-C21-S22-H56 -73°; C2 on C3 equatorial; C5 on C4 equatorial; C9 on C10 equatorial; O14 on C13 axial; O14 on C15 equatorial; C19 on C18 axial; S22 on C21 axial	6.42
5	C1-C2-C3-C4 -126°; C12-C13-O14-C15 70°; C13-O14-C15-C16 -111°; C20-C21-S22-H56 -156°	6.42